**Reaction enthalpies from bond strengths, computed (gas phase, 298.15 K, bond dissociation enthalpies in kJ/mol, ±3 kJ/mol)**

CC(=O)Nc1ccc2cccc(OC(C)=O)c2c1 + F -> CC(=O)Oc1cccc2ccc(F)cc12 + CC(N)=O
Broken: C-N in CC(=O)Nc1ccc2cccc(OC(C)=O)c2c1 465.1, F-H in F 570.3
Formed: C-F in CC(=O)Oc1cccc2ccc(F)cc12 529.8, N-H in CC(N)=O 466.9
ΔH = 1035.4 - 996.7 = 38.7 kJ/mol